# Calculated electron affinities of radicals (isolated molecules, 298.15 K, ±3 kJ/mol)

| radical | anion | electron affinity (kJ/mol) |
| --- | --- | --- |
| C=Cc1cccc([N]C(=O)CS)c1 | C=Cc1cccc([N-]C(=O)CS)c1 | 296 |
| C=Cc1cccc(NC(=O)[CH]S)c1 | C=Cc1cccc(NC(=O)[CH-]S)c1 | 216 |
| C=Cc1cccc(NC(=O)C[S])c1 | C=Cc1cccc(NC(=O)C[S-])c1 | 281 |
| C=Cc1cccc([N]C(=O)CSC)c1 | C=Cc1cccc([N-]C(=O)CSC)c1 | 279 |
| C=Cc1cccc(NC(=O)[CH]SC)c1 | C=Cc1cccc(NC(=O)[CH-]SC)c1 | 207 |
| [CH2]C(=O)CC(=O)Nc1cccc(Br)c1 | [CH2-]C(=O)CC(=O)Nc1cccc(Br)c1 | 282 |
| CC(=O)[CH]C(=O)Nc1cccc(Br)c1 | CC(=O)[CH-]C(=O)Nc1cccc(Br)c1 | 315 |
| CC(=O)CC(=O)[N]c1cccc(Br)c1 | CC(=O)CC(=O)[N-]c1cccc(Br)c1 | 319 |
| [CH2]C(=O)CC(=O)Nc1cccc(C(=O)O)c1 | [CH2-]C(=O)CC(=O)Nc1cccc(C(=O)O)c1 | 280 |
| CC(=O)[CH]C(=O)Nc1cccc(C(=O)O)c1 | CC(=O)[CH-]C(=O)Nc1cccc(C(=O)O)c1 | 314 |
| CC(=O)CC(=O)[N]c1cccc(C(=O)O)c1 | CC(=O)CC(=O)[N-]c1cccc(C(=O)O)c1 | 318 |
| CC(=O)CC(=O)Nc1cccc(C([O])=O)c1 | CC(=O)CC(=O)Nc1cccc(C(=O)[O-])c1 | 359 |
| [CH2]C(=O)CC(=O)Nc1cccc(C(C)=O)c1 | [CH2-]C(=O)CC(=O)Nc1cccc(C(C)=O)c1 | 284 |
| CC(=O)[CH]C(=O)Nc1cccc(C(C)=O)c1 | CC(=O)[CH-]C(=O)Nc1cccc(C(C)=O)c1 | 320 |
| CC(=O)CC(=O)[N]c1cccc(C(C)=O)c1 | CC(=O)CC(=O)[N-]c1cccc(C(C)=O)c1 | 319 |
| [CH2]C(=O)c1cccc(NC(=O)CC(C)=O)c1 | [CH2-]C(=O)c1cccc(NC(=O)CC(C)=O)c1 | 212 |
| [CH2]C(=O)CC(=O)Nc1cccc(C(C)C)c1 | [CH2-]C(=O)CC(=O)Nc1cccc(C(C)C)c1 | 267 |
| CC(=O)[CH]C(=O)Nc1cccc(C(C)C)c1 | CC(=O)[CH-]C(=O)Nc1cccc(C(C)C)c1 | 296 |
| CC(=O)CC(=O)[N]c1cccc(C(C)C)c1 | CC(=O)CC(=O)[N-]c1cccc(C(C)C)c1 | 291 |
| [CH2]C(=O)CC(=O)Nc1cccc(C(F)(F)F)c1 | [CH2-]C(=O)CC(=O)Nc1cccc(C(F)(F)F)c1 | 286 |
| CC(=O)[CH]C(=O)Nc1cccc(C(F)(F)F)c1 | CC(=O)[CH-]C(=O)Nc1cccc(C(F)(F)F)c1 | 321 |
| CC(=O)CC(=O)[N]c1cccc(C(F)(F)F)c1 | CC(=O)CC(=O)[N-]c1cccc(C(F)(F)F)c1 | 328 |
| [CH2]C(=O)CC(=O)Nc1cccc(CN)c1 | [CH2-]C(=O)CC(=O)Nc1cccc(CN)c1 | 274 |
| CC(=O)[CH]C(=O)Nc1cccc(CN)c1 | CC(=O)[CH-]C(=O)Nc1cccc(CN)c1 | 305 |
| CC(=O)CC(=O)[N]c1cccc(CN)c1 | CC(=O)CC(=O)[N-]c1cccc(CN)c1 | 298 |
| CC(=O)CC(=O)Nc1cccc(C[NH])c1 | CC(=O)CC(=O)Nc1cccc(C[NH-])c1 | 121 |
| [CH2]C(=O)CC(=O)Nc1cccc(Cl)c1 | [CH2-]C(=O)CC(=O)Nc1cccc(Cl)c1 | 280 |
| CC(=O)[CH]C(=O)Nc1cccc(Cl)c1 | CC(=O)[CH-]C(=O)Nc1cccc(Cl)c1 | 313 |
| CC(=O)CC(=O)[N]c1cccc(Cl)c1 | CC(=O)CC(=O)[N-]c1cccc(Cl)c1 | 321 |
| [CH2]C(=O)CC(=O)Nc1cccc(N(C)C)c1 | [CH2-]C(=O)CC(=O)Nc1cccc(N(C)C)c1 | 262 |
| CC(=O)[CH]C(=O)Nc1cccc(N(C)C)c1 | CC(=O)[CH-]C(=O)Nc1cccc(N(C)C)c1 | 293 |
| CC(=O)CC(=O)[N]c1cccc(N(C)C)c1 | CC(=O)CC(=O)[N-]c1cccc(N(C)C)c1 | 289 |
| [CH2]C(=O)CC(=O)Nc1cccc(S(C)(=O)=O)c1 | [CH2-]C(=O)CC(=O)Nc1cccc(S(C)(=O)=O)c1 | 290 |
| CC(=O)[CH]C(=O)Nc1cccc(S(C)(=O)=O)c1 | CC(=O)[CH-]C(=O)Nc1cccc(S(C)(=O)=O)c1 | 329 |
| CC(=O)CC(=O)[N]c1cccc(S(C)(=O)=O)c1 | CC(=O)CC(=O)[N-]c1cccc(S(C)(=O)=O)c1 | 342 |
| [CH2]S(=O)(=O)c1cccc(NC(=O)CC(C)=O)c1 | [CH2-]S(=O)(=O)c1cccc(NC(=O)CC(C)=O)c1 | 223 |
| [CH2]C(=O)CC(=O)Nc1cccc(S)c1 | [CH2-]C(=O)CC(=O)Nc1cccc(S)c1 | 277 |
| CC(=O)[CH]C(=O)Nc1cccc(S)c1 | CC(=O)[CH-]C(=O)Nc1cccc(S)c1 | 310 |
| CC(=O)CC(=O)[N]c1cccc(S)c1 | CC(=O)CC(=O)[N-]c1cccc(S)c1 | 313 |
| CC(=O)CC(=O)Nc1cccc([S])c1 | CC(=O)CC(=O)Nc1cccc([S-])c1 | 244 |